Enthalpies of isomers, calculated (gas phase, 298.15 K)

C11H12N2O (±3 kJ/mol)

| isomer | ΔH relative to the lowest isomer listed (kJ/mol) |
| --- | --- |
| C#CCC[C@H](N=O)c1ccc(N)cc1 | 420 |
| C=C(/C=C/c1ccncc1)NC(C)=O | 109 |
| C#Cc1cccc(C(=O)NCCN)c1 | 174 |
| N#Cc1ccc([C@H]2N[C@H]2CCO)cc1 | 179 |
| Cc1ccc(C[C@H](C#N)C(N)=O)cc1 | 0 |
| CN(Cc1ccccc1)C(=O)CC#N | 68 |

C5H9BrN2O (±1.7 kJ/mol)

| isomer | ΔH relative to the lowest isomer listed (kJ/mol) |
| --- | --- |
| CN(/C=C/Br)CC(N)=O | 43 |
| C=CCNC(=O)[C@H](N)Br | 15 |
| NC(=O)[C@H]1CCN(Br)C1 | 38 |
| C=CCNC(=O)NCBr | 2 |
| CN(/C=C/C(N)=O)CBr | 0 |

C3H9BrN2OSi (±1.5 kJ/mol)

| isomer | ΔH relative to the lowest isomer listed (kJ/mol) |
| --- | --- |
| N[C@H]([SiH3])C(=O)NCBr | 4 |
| N[C@H](Br)C(=O)NC[SiH3] | 0 |

C11H12O2 (±1 kJ/mol)

| isomer | ΔH relative to the lowest isomer listed (kJ/mol) |
| --- | --- |
| C=C/C=C/[C@H](O)Oc1ccccc1 | 0 |
| C=C/C=C\[C@H](O)Oc1ccccc1 | 7 |

C8H16O2 (±1.9 kJ/mol)

| isomer | ΔH relative to the lowest isomer listed (kJ/mol) |
| --- | --- |
| COCC[C@H](C)CC(C)=O | 131 |
| C[C@H](CC(=O)O)C(C)(C)C | 0 |
| CCCC(O)(O)C1CCC1 | 127 |
| CC(=O)CCOCC(C)C | 115 |

C10H13FSi (±2 kJ/mol)

| isomer | ΔH relative to the lowest isomer listed (kJ/mol) |
| --- | --- |
| Fc1ccc(C[SiH2]C2CC2)cc1 | 29 |
| C=C(C)[SiH2]Cc1ccc(F)cc1 | 0 |

C13H23F3N2O3SSi (±1.4 kJ/mol)

| isomer | ΔH relative to the lowest isomer listed (kJ/mol) |
| --- | --- |
| C[Si](C)(C)[C@H]1O[C@@H](NC(=O)N[C@H]2CCCSC2)O[C@H]1C(F)(F)F | 0 |
| C[Si](C)(C)[C@H]1O[C@H](NC(=O)N[C@H]2CCCSC2)O[C@H]1C(F)(F)F | 11 |
| C[Si](C)(C)[C@H]1O[C@H](NC(=O)N[C@@H]2CCCSC2)O[C@H]1C(F)(F)F | 2 |
| C[Si](C)(C)[C@H]1O[C@H](NC(=O)N[C@H]2CCCSC2)O[C@@H]1C(F)(F)F | 1 |

C15H14ClNO (±1.2 kJ/mol)

| isomer | ΔH relative to the lowest isomer listed (kJ/mol) |
| --- | --- |
| Nc1ccc(/C=C\[C@H](O)c2ccc(Cl)cc2)cc1 | 9 |
| Nc1ccc(/C=C/[C@H](O)c2ccc(Cl)cc2)cc1 | 0 |